# Calculated tautomers (gas phase, 298.15 K, from a machine-learned potential, ±0.5 kcal/mol)

tautomer A	tautomer B	ΔH (A to B) (kcal/mol)	ΔG (A to B) (kcal/mol)
COCC1CCC(N)C1=O	COCC1=C(O)C(N)CC1	7.9	7.7
COCC1CCC(N)C1=O	COCC1CCC(=N)C1O	5.9	5.9
COCC1CCC(N)C1=O	COCC1CCC(N)=C1O	5.4	5.5
COCC1CCC(N)C1=O	COCC1CC=C(N)C1O	6.9	7.1